## Conformers, computed (isolated molecules, atoms numbered as in the SMILES, hydrogens last, ±0.1 kcal/mol)

### CC(=O)/C=C/C=N\[SiH3]

| conformer | shape | energy above the lowest (kcal/mol) |
| --- | --- | --- |
| 1 | C1-C2-C4-C5 -178°; C4-C5-C6-N7 -178° | 0.00 |
| 2 | C1-C2-C4-C5 0°; C4-C5-C6-N7 180° | 0.23 |
| 3 | C1-C2-C4-C5 179°; C4-C5-C6-N7 36° | 2.81 |
| 4 | C1-C2-C4-C5 -1°; C4-C5-C6-N7 -37° | 2.84 |

### CC(=O)/C=C\C=N/[SiH3]

| conformer | shape | energy above the lowest (kcal/mol) |
| --- | --- | --- |
| 1 | C1-C2-C4-C5 -175°; C4-C5-C6-N7 178° | 0.00 |
| 2 | C1-C2-C4-C5 158°; C4-C5-C6-N7 177° | 0.00 |
| 3 | C1-C2-C4-C5 14°; C4-C5-C6-N7 -178° | 1.61 |
| 4 | C1-C2-C4-C5 -4°; C4-C5-C6-N7 -93° | 3.90 |

### CC(=O)/C=C\C=N\[SiH3]

| conformer | shape | energy above the lowest (kcal/mol) |
| --- | --- | --- |
| 1 | C1-C2-C4-C5 -179°; C4-C5-C6-N7 179° | 0.00 |
| 2 | C1-C2-C4-C5 -8°; C4-C5-C6-N7 179° | 2.12 |
| 3 | C1-C2-C4-C5 -77°; C4-C5-C6-N7 -6° | 3.53 |

### CC(C)(C)CNS(=O)(=O)c1cccc(C#N)c1

| conformer | shape | energy above the lowest (kcal/mol) |
| --- | --- | --- |
| 1 | C1-C2-C5-N6 -57°; C2-C5-N6-S7 -149°; C5-N6-S7-O8 51°; N6-S7-C10-C11 -86° | 0.00 |
| 2 | C1-C2-C5-N6 -64°; C2-C5-N6-S7 149°; C5-N6-S7-O8 176°; N6-S7-C10-C11 -95° | 0.06 |
| 3 | C1-C2-C5-N6 60°; C2-C5-N6-S7 137°; C5-N6-S7-O8 26°; N6-S7-C10-C11 -77° | 0.43 |
| 4 | C1-C2-C5-N6 179°; C2-C5-N6-S7 142°; C5-N6-S7-O8 163°; N6-S7-C10-C11 104° | 0.52 |
| 5 | C1-C2-C5-N6 59°; C2-C5-N6-S7 151°; C5-N6-S7-O8 31°; N6-S7-C10-C11 116° | 0.56 |

### CC(C)(C)[C@H]1CC[C@H]2CCOC[C@H]2C1

| conformer | shape | energy above the lowest (kcal/mol) |
| --- | --- | --- |
| 1 | C1-C2-C5-C6 176°; C2 on C5 equatorial; C9 on C8 axial; C12 on C13 equatorial; C7 on C8 equatorial; C14 on C13 axial | 0.00 |
| 2 | C1-C2-C5-C6 50° | 5.36 |

### CC(C)(C)[C@H]1CC[C@H]2CCOC[C@@H]2C1

| conformer | shape | energy above the lowest (kcal/mol) |
| --- | --- | --- |
| 1 | C1-C2-C5-C6 -172°; C2 on C5 axial; C9 on C8 equatorial; C12 on C13 equatorial; C7 on C8 equatorial; C14 on C13 equatorial | 0.00 |
| 2 | C1-C2-C5-C6 -52° | 0.37 |
| 3 | C1-C2-C5-C6 -176° | 6.36 |
| 4 | C1-C2-C5-C6 -73° | 6.61 |